# Conformers, calculated (gas phase, atoms numbered as in the SMILES, hydrogens last, machine-learned potential, ±0.1 kcal/mol)

## O=C(Nc1cc2cccnc2nn1)NC(F)(F)c1nnco1

| conformer | shape | relative energy (kcal/mol) |
| --- | --- | --- |
| 1 | O1-C2-N3-C4 4°; C2-N3-C4-C5 1°; O1-C2-N14-C15 -159°; C2-N14-C15-F16 50°; N14-C15-C18-N19 -7° | 0.00 |
| 2 | O1-C2-N3-C4 -179°; C2-N3-C4-C5 -179°; O1-C2-N14-C15 -1°; C2-N14-C15-F16 -169°; N14-C15-C18-N19 -49°; hydrogen bond N14-H···N13 1.90 Å | 0.96 |
| 3 | O1-C2-N3-C4 0°; C2-N3-C4-C5 0°; O1-C2-N14-C15 -1°; C2-N14-C15-F16 60°; N14-C15-C18-N19 1° | 1.40 |
| 4 | O1-C2-N3-C4 -179°; C2-N3-C4-C5 179°; O1-C2-N14-C15 5°; C2-N14-C15-F16 -168°; N14-C15-C18-N19 141°; hydrogen bond N14-H···N13 1.90 Å | 1.69 |
| 5 | O1-C2-N3-C4 2°; C2-N3-C4-C5 2°; O1-C2-N14-C15 -4°; C2-N14-C15-F16 -69°; N14-C15-C18-N19 46° | 1.97 |

## CC(C)(C)CO[C@@H]1CC[C@@H](CCO)C1

| conformer | shape | relative energy (kcal/mol) |
| --- | --- | --- |
| 1 | C1-C2-C5-O6 179°; C2-C5-O6-C7 178°; C5-O6-C7-C8 -168°; C9-C10-C11-C12 -63°; C10-C11-C12-O13 -180° | 0.00 |
| 2 | C1-C2-C5-O6 -61°; C2-C5-O6-C7 -179°; C5-O6-C7-C8 -73°; C9-C10-C11-C12 -62°; C10-C11-C12-O13 -60° | 0.00 |
| 3 | C1-C2-C5-O6 62°; C2-C5-O6-C7 -177°; C5-O6-C7-C8 -75°; C9-C10-C11-C12 -60°; C10-C11-C12-O13 -58° | 0.04 |
| 4 | C1-C2-C5-O6 59°; C2-C5-O6-C7 176°; C5-O6-C7-C8 -77°; C9-C10-C11-C12 -179°; C10-C11-C12-O13 -179° | 0.08 |
| 5 | C1-C2-C5-O6 60°; C2-C5-O6-C7 178°; C5-O6-C7-C8 -168°; C9-C10-C11-C12 -176°; C10-C11-C12-O13 179° | 0.61 |

## CC(C)(C)CO[C@@H]1CC[C@H](CCO)C1

| conformer | shape | relative energy (kcal/mol) |
| --- | --- | --- |
| 1 | C1-C2-C5-O6 -178°; C2-C5-O6-C7 -174°; C5-O6-C7-C8 -165°; C9-C10-C11-C12 61°; C10-C11-C12-O13 59° | 0.00 |
| 2 | C1-C2-C5-O6 178°; C2-C5-O6-C7 179°; C5-O6-C7-C8 -81°; C9-C10-C11-C12 178°; C10-C11-C12-O13 -176° | 0.50 |
| 3 | C1-C2-C5-O6 180°; C2-C5-O6-C7 -177°; C5-O6-C7-C8 -79°; C9-C10-C11-C12 177°; C10-C11-C12-O13 179° | 0.51 |
| 4 | C1-C2-C5-O6 -59°; C2-C5-O6-C7 -178°; C5-O6-C7-C8 -171°; C9-C10-C11-C12 -180°; C10-C11-C12-O13 -177° | 0.59 |
| 5 | C1-C2-C5-O6 61°; C2-C5-O6-C7 180°; C5-O6-C7-C8 -173°; C9-C10-C11-C12 172°; C10-C11-C12-O13 65° | 0.99 |

## CC(=O)N/C=C(/C)c1cccs1

| conformer | shape | relative energy (kcal/mol) |
| --- | --- | --- |
| 1 | C1-C2-N4-C5 -174°; C2-N4-C5-C6 179°; C5-C6-C8-C9 41° | 0.00 |
| 2 | C1-C2-N4-C5 3°; C2-N4-C5-C6 -179°; C5-C6-C8-C9 39° | 1.81 |

## CC(=O)N/C=C(\C)c1cccs1

| conformer | shape | relative energy (kcal/mol) |
| --- | --- | --- |
| 1 | C1-C2-N4-C5 178°; C2-N4-C5-C6 -177°; C5-C6-C8-C9 28° | 0.00 |
| 2 | C1-C2-N4-C5 -179°; C2-N4-C5-C6 179°; C5-C6-C8-C9 23° | 0.03 |
| 3 | C1-C2-N4-C5 0°; C2-N4-C5-C6 178°; C5-C6-C8-C9 -178° | 0.31 |
| 4 | C1-C2-N4-C5 0°; C2-N4-C5-C6 -169°; C5-C6-C8-C9 30° | 1.18 |

## O=S(=O)(c1ncnc(C#Cc2ncccc2S)n1)c1ccc[nH]1

| conformer | shape | relative energy (kcal/mol) |
| --- | --- | --- |
| 1 | O1-S2-C4-N5 -54°; C15-C16-S17-H28 178°; O1-S2-C19-C20 -29° | 0.00 |
| 2 | O1-S2-C4-N5 -16°; C15-C16-S17-H28 -180°; O1-S2-C19-C20 -21° | 0.94 |
| 3 | O1-S2-C4-N5 16°; C15-C16-S17-H28 -178°; O1-S2-C19-C20 18° | 0.94 |
| 4 | O1-S2-C4-N5 60°; C15-C16-S17-H28 180°; O1-S2-C19-C20 159° | 0.99 |